# Conformers of CCCOC(=N)Cc1ccc(OC)cc1, calculated (gas phase, atoms numbered as in the SMILES, hydrogens last, from a machine-learned potential, ±0.1 kcal/mol)

conformer	shape	relative energy (kcal/mol)
1	C1-C2-C3-O4 64°; C2-C3-O4-C5 -179°; C3-O4-C5-N6 0°; O4-C5-C7-C8 -179°; C5-C7-C8-C9 87°	0.00
2	C1-C2-C3-O4 -64°; C2-C3-O4-C5 179°; C3-O4-C5-N6 0°; O4-C5-C7-C8 -180°; C5-C7-C8-C9 -90°	0.00
3	C1-C2-C3-O4 -180°; C2-C3-O4-C5 -179°; C3-O4-C5-N6 -1°; O4-C5-C7-C8 -178°; C5-C7-C8-C9 -92°	0.15